Calculated geometry (gas phase, Å, at the energy minimum)

20
C6H9NO4
O -2.9354 0.0677 2.2060
N -0.9779 1.7822 -1.1829
O 1.7920 -1.9348 0.1716
C -2.6259 0.2087 -0.1627
H 3.8165 0.2947 0.8566
H 3.3165 -0.9757 2.0014
C 2.9710 -0.1896 1.3404
C -1.3505 0.6251 -0.8381
H -1.6909 2.4661 -0.9584
C 0.7264 -0.2355 -1.5431
H -3.0699 -0.6012 -0.7465
H 2.4341 0.5713 1.9024
H 1.0575 -1.1894 -1.9366
H 0.7099 0.5600 -2.2781
O 1.5952 0.2032 -0.5203
H -3.3245 1.0376 -0.0945
H -1.5905 -1.1190 1.2913
C -2.3563 -0.3298 1.2268
C 2.0703 -0.7741 0.2978
O -0.5676 -0.4675 -1.0330

Structure: CC(=O)OCOC(=N)CC=O

31
C12H15NO3
C -1.3571 -1.3235 1.2139
C 1.3987 2.9329 1.5617
C -2.8601 -3.0126 0.5939
H -0.3437 -0.5327 -2.4887
C 2.6903 3.2786 1.1824
C 0.0318 1.4189 -1.6467
C -2.9845 -4.4890 0.3769
H 1.9801 -1.3728 -0.2824
H -0.4715 2.0783 0.9395
C 2.2441 2.4540 -1.0365
H 2.5748 2.2753 -2.0525
H -1.0050 1.5384 -1.3364
O -3.7288 -2.2003 0.4272
H 0.1357 1.8748 -2.6318
H -2.2420 -4.8123 -0.3493
C 0.5340 2.3473 0.6423
H 3.3627 3.7345 1.8951
H 1.0630 3.1196 2.5721
C 0.3451 -0.0794 -1.7741
N 1.0872 -1.4263 0.1944
H -2.2443 -0.8334 1.5982
H -2.7825 -5.0127 1.3088
C 0.9456 2.1012 -0.6664
O -1.0709 -0.6943 -0.0104
H -3.9830 -4.7196 0.0247
H -0.5036 -1.2707 1.8791
C 0.2079 -0.8013 -0.4659
H 4.1126 3.3106 -0.4265
H 1.3611 -0.2200 -2.1416
O -1.6093 -2.7021 1.0207
C 3.1117 3.0386 -0.1216

Structure: CC(=O)OCOC(=N)CCc1ccccc1

29
C11H13NO4
H -0.0791 0.9146 0.1343
H -4.2141 2.9571 0.3771
O 4.5566 0.9428 1.0948
O 3.7251 -1.0150 0.3383
C -0.4083 -0.0112 0.6133
C -3.5772 -0.5703 -1.0430
O -1.4346 -0.6321 -0.1196
H 5.8717 0.9854 -1.1078
C -4.7882 0.0604 -1.2721
H 2.7207 -2.1703 1.6265
H -3.3741 -1.5579 -1.4309
C -5.0292 1.3356 -0.7622
C 4.4947 0.1010 0.2413
H -2.0647 1.8584 0.7971
C -4.0421 1.9681 -0.0232
C 0.7519 -0.9649 0.6815
H 4.5206 0.1169 -1.8807
C 5.2348 0.1100 -1.0601
H -0.7298 0.2254 1.6311
H -5.5482 -0.4445 -1.8512
H -5.9750 1.8250 -0.9409
O 1.7534 -0.3729 1.3790
C 2.9428 -1.1165 1.5101
H -0.0342 -2.3585 -0.2608
H 5.8278 -0.7974 -1.1500
C -2.8164 1.3460 0.2173
N 0.8381 -2.1270 0.2045
C -2.5913 0.0734 -0.2955
H 3.4683 -0.6819 2.3519

Structure: CC(=O)OCOC(=N)COc1ccccc1

19
C5H9NO3S
H -0.3614 3.9200 -0.1815
H -2.4948 -2.9002 -0.7391
N -0.1766 1.3040 1.7296
O -0.6224 -1.4427 0.3127
H -2.3660 -1.3896 -1.6234
H 2.4380 2.3014 0.2771
H 1.2767 2.1382 -1.0176
C 1.3732 2.3316 0.0482
S 0.8165 3.9978 0.4469
C -0.5224 -2.1160 -0.8638
C 0.6853 1.2276 0.8130
O 0.5206 -2.4665 -1.3433
C -1.8815 -2.3477 -1.4474
H 1.3296 -1.9083 0.7650
H -1.7871 -2.8979 -2.3762
C 0.6053 -1.1205 0.9342
O 1.1601 0.0387 0.3572
H 0.3733 -0.9524 1.9786
H -0.3663 2.2826 1.9298

Structure: CC(=O)OCOC(=N)CS